Geometry (computed, isolated molecules, Å, at the energy minimum)

31
C9H17N2OPSi
H 1.8241 0.0824 2.8794
C 1.3083 0.7579 -0.2622
P 0.4779 0.7548 -1.8930
H 2.6373 1.3725 -2.8548
O -1.7754 -1.3916 -0.9740
Si 0.1034 0.4225 1.1471
H -0.3099 2.6874 -3.1119
N -0.3535 -3.3396 2.3625
H 1.5237 0.7242 -4.0783
C 1.8826 0.6111 -3.0558
H -1.1488 2.5610 1.0199
H 0.9503 3.1508 -1.9504
H -1.9869 1.3071 0.0934
C -0.4469 -1.3880 1.0744
H -1.1627 -0.6987 -1.2973
C -1.4157 1.5027 1.0017
C -1.2098 -3.9115 1.5162
N 0.0044 -2.0800 2.1386
H 2.0299 -0.0651 -0.2570
C -1.3062 -1.9954 0.1338
C 0.9476 0.7192 2.7722
H 1.8677 1.6859 -0.1069
H -2.3995 -3.7918 -0.2841
C -1.7200 -3.2892 0.3885
C 0.0692 2.5254 -2.1035
H -0.7049 2.8205 -1.3982
H 2.3358 -0.3744 -2.9609
H -2.0746 1.3128 1.8503
H -1.4820 -4.9292 1.7607
H 0.2770 0.4932 3.6004
H 1.2577 1.7632 2.8491
SMILES: CP(C)C[Si](C)(C)c1nnccc1O

44
C13H22N5O2PS
O -1.5248 0.8883 -3.8817
C -1.4968 -0.4250 0.3109
H -0.9567 0.0831 2.3164
O 3.6973 -2.6066 3.1090
N -3.6647 1.6532 -4.2771
N 1.9705 -1.8151 5.2021
H 0.0505 2.1504 0.4570
N 1.4309 -0.8870 4.2478
H -0.2961 2.0863 -2.8517
H 1.0528 1.4099 -0.7965
S -2.1611 1.7372 -1.3898
H -1.6876 -1.1114 -1.7822
C -0.9910 0.6420 -0.6326
C -1.3692 1.9911 -2.9794
H 3.3721 -1.4106 1.5254
C -2.9466 -0.4187 -5.2128
H 4.0118 1.7577 2.0768
H 3.6334 0.6342 0.7573
N -4.1048 -0.6162 -5.7926
H -5.9859 0.2312 -6.0431
H -2.1601 -1.1527 -5.3332
H -2.5587 -0.5268 0.4823
H -1.7912 2.8938 -3.4115
H 2.4549 -1.3280 5.9505
H 1.1941 -2.3176 5.6083
H 1.1143 -0.0445 4.7165
H -0.3789 -1.5096 1.8497
H 3.2832 -2.7385 3.9725
C -0.5459 -0.4966 1.4859
H 2.9874 2.2838 0.7454
H -0.0057 -1.3056 -1.1046
C 2.8321 -1.7264 2.4177
C 0.7561 0.1536 0.9812
C -5.0170 0.3575 -5.5840
N -4.8527 1.4552 -4.8751
C 0.2891 1.2075 -0.0433
P 1.7421 0.9402 2.3250
C 2.4394 -0.5165 3.2527
H 3.3582 -0.1344 3.7269
H 1.9188 -2.2417 2.1026
C -0.9656 -0.8114 -1.0386
C 3.2377 1.4359 1.3813
H 1.3682 -0.5925 0.4703
C -2.7336 0.7415 -4.4415
SMILES: C[P@@]([C@H]1C[C@@H]2C[C@]2(SCOc2cncnn2)C1)[C@H](CO)NN

25
C10H13NSi
C -0.3366 -0.0350 1.2075
H -0.5367 -4.3670 2.0988
C -0.2526 -2.3864 1.7604
H 0.8395 2.7780 -1.5557
H -1.6279 -0.9837 2.6295
H -1.1235 3.9764 -2.8113
H 3.2830 0.6445 0.1485
C 0.3759 1.8673 -1.1860
H -1.3480 0.6948 -1.1169
H -1.6486 -3.3828 2.8440
H 2.0992 -1.5761 -0.5459
C -0.9121 1.6195 -1.4840
H -2.3529 2.1405 -3.7695
C 0.8063 -2.5339 0.8642
C -0.8158 -1.1191 1.9267
C 1.2725 0.9942 -0.4189
C 1.2852 -1.4416 0.1537
Si -1.9305 2.7780 -2.5052
H 1.2544 -3.5091 0.7228
H -0.7844 0.9384 1.3554
H 2.9899 2.1000 -0.9593
C 2.5906 1.2591 -0.4085
N -0.6995 -3.4684 2.5212
C 0.7261 -0.1729 0.3110
H -3.1534 3.1853 -1.7824
SMILES: C=C(/C=C/[SiH3])c1ccc(N)cc1

25
C10H13NSi
C 0.9154 -2.2513 0.8207
Si -0.4458 3.8027 1.1832
H -1.2526 2.6879 -1.3978
C -1.2285 1.6313 -1.1716
C 0.1983 -3.1664 0.0498
C 1.0581 1.8837 -0.3426
H -2.1191 1.0542 -1.3768
H 1.3717 -0.1987 1.1902
C 0.8153 -0.8901 0.5713
C -0.6125 -2.6818 -0.9804
C -0.1200 1.0603 -0.6723
H 2.0120 1.4911 -0.6843
H -1.1783 4.7264 0.2913
C 1.0303 3.0370 0.3469
C -0.0060 -0.3945 -0.4440
H -0.4457 -5.0887 -0.0437
H 1.5545 -2.6085 1.6179
H 0.0522 4.5957 2.3267
H -1.1539 -3.3803 -1.6056
N 0.3432 -4.5391 0.2520
H -1.3243 -0.9720 -2.0381
H -1.3804 2.7733 1.6722
H 1.9834 3.5419 0.4764
H 0.6415 -4.7928 1.1787
C -0.7090 -1.3212 -1.2200
SMILES: C=C(/C=C\[SiH3])c1ccc(N)cc1